Distorted molecules, computed positions (Å) and forces (eV/Å, ±0.009). Atoms in the order of the SMILES, hydrogens last

C=C[C@@H](F)C[C@H](C=C)B(O)O

Energy above the relaxed shape: 1.651 eV

atom,x (Å),y (Å),z (Å),Fx (eV/Å),Fy (eV/Å),Fz (eV/Å)
C1,-2.370,0.715,-2.841,-1.356,2.230,0.727
C2,-1.196,0.138,-2.586,-1.682,0.600,0.355
C3,-0.335,0.542,-1.452,0.184,0.772,-0.846
F4,-0.838,1.690,-0.801,0.035,-0.855,-0.232
C5,-0.128,-0.577,-0.475,0.663,1.335,0.426
C6,0.816,-0.070,0.659,-1.934,-6.324,-0.021
C7,1.090,-1.390,1.522,5.809,2.999,-1.080
C8,2.360,-1.797,1.901,-0.421,1.250,-1.174
B9,0.328,0.968,1.567,-3.958,3.283,2.688
O10,-1.053,1.044,2.144,3.062,-0.817,-1.209
O11,1.138,2.008,1.871,-1.050,1.657,1.958
H12,-2.743,1.660,-2.238,0.977,-2.146,-1.237
H13,-3.054,0.403,-3.643,0.576,-0.033,0.410
H14,-0.942,-0.736,-3.135,0.553,-0.544,-0.342
H15,0.594,0.891,-1.903,0.430,-0.153,0.333
H16,-1.089,-0.924,-0.149,-0.577,-0.066,0.516
H17,0.319,-1.419,-0.983,0.327,-0.186,-0.220
H18,1.700,0.140,0.217,2.881,1.013,-1.248
H19,0.319,-1.859,1.928,-3.510,-1.984,1.550
H20,2.462,-2.665,2.600,0.164,0.925,-0.892
H21,3.312,-1.227,1.475,-2.131,-1.450,1.166
H22,-1.521,0.259,1.843,-0.162,0.242,0.132
H23,0.685,2.654,2.527,1.119,-1.748,-1.762

NC(C(=O)O)C(=O)O

Energy above the relaxed shape: 0.297 eV

atom,x (Å),y (Å),z (Å),Fx (eV/Å),Fy (eV/Å),Fz (eV/Å)
N1,0.329,-1.494,0.218,-0.104,-1.079,-0.527
C2,-0.268,-0.191,0.228,-2.312,0.093,-0.722
C3,0.654,0.845,0.768,-1.068,3.962,0.801
O4,0.345,2.061,0.847,0.200,-2.612,-0.612
O5,1.765,0.421,1.250,1.150,-2.466,-0.237
C6,-0.783,0.198,-1.219,0.946,1.349,2.253
O7,-0.819,-0.599,-2.086,-0.253,-1.045,-1.207
O8,-1.109,1.474,-1.334,-0.285,0.408,-0.012
H9,-0.213,-2.165,0.765,0.342,0.398,-0.193
H10,0.299,-1.845,-0.761,0.108,0.319,0.842
H11,-1.218,-0.127,0.846,1.100,-0.129,-0.462
H12,1.754,-0.583,1.012,0.089,1.446,0.459
H13,-0.854,1.999,-0.527,0.087,-0.643,-0.384

CC(=O)CC(=S)Cc1ccncc1

Energy above the relaxed shape: 0.236 eV

atom,x (Å),y (Å),z (Å),Fx (eV/Å),Fy (eV/Å),Fz (eV/Å)
C1,0.570,-2.082,3.171,1.252,-0.133,0.172
C2,0.841,-1.268,1.944,1.241,1.745,-0.205
O3,1.813,-0.512,1.822,-1.273,-1.284,0.322
C4,-0.213,-1.304,0.846,-0.041,0.064,0.707
C5,-1.089,-0.088,0.930,-0.989,-0.358,1.234
S6,-2.581,-0.190,1.613,0.445,0.019,-0.362
C7,-0.512,1.209,0.519,0.497,0.926,-1.624
C8,-0.194,1.188,-1.022,-0.649,-0.139,2.702
C9,-1.223,1.279,-1.928,0.391,0.197,-0.397
C10,-0.858,1.223,-3.263,-1.389,0.125,-0.622
N11,0.371,1.085,-3.728,0.259,-0.176,-0.172
C12,1.324,0.957,-2.815,1.014,-0.033,-0.298
C13,1.093,0.994,-1.449,0.902,-0.053,-0.401
H14,1.311,-1.840,3.949,-0.316,-0.114,-0.378
H15,0.649,-3.147,2.925,-0.126,0.158,0.039
H16,-0.417,-1.883,3.536,-0.655,0.048,0.121
H17,-0.781,-2.206,0.968,-0.472,-0.288,-0.164
H18,0.294,-1.284,-0.082,0.617,-0.143,-1.034
H19,-1.198,2.039,0.730,0.057,-0.381,-0.023
H20,0.425,1.407,1.045,-0.032,-0.217,0.010
H21,-2.240,1.442,-1.616,-0.183,-0.083,-0.025
H22,-1.633,1.288,-4.020,0.032,0.062,0.013
H23,2.339,0.831,-3.216,-0.423,0.045,0.303
H24,1.925,0.883,-0.765,-0.159,0.013,0.079

CP(C)CO/C=C/CCl

Energy above the relaxed shape: 6.612 eV

atom,x (Å),y (Å),z (Å),Fx (eV/Å),Fy (eV/Å),Fz (eV/Å)
C1,-0.213,2.566,-1.168,-4.169,6.179,2.403
P2,-1.229,1.248,-1.506,-5.639,1.460,-2.339
C3,-2.651,1.299,-0.233,12.078,6.197,3.941
C4,-0.276,-0.042,-1.076,-0.752,-4.839,5.313
O5,0.021,0.201,0.395,1.187,0.323,-0.923
C6,0.954,-0.563,0.956,0.772,-5.088,0.693
C7,1.456,-1.843,0.596,-3.482,1.933,-2.216
C8,2.088,-2.838,1.498,3.546,1.362,-8.125
Cl9,1.422,-4.290,1.793,-2.043,-3.042,0.919
H10,-0.977,3.708,-1.610,1.714,-3.177,1.287
H11,0.377,2.650,-1.967,3.603,0.416,-2.319
H12,-0.021,2.935,-0.136,0.717,-0.716,-0.946
H13,-3.053,2.190,-0.207,-2.745,4.292,-1.024
H14,-3.144,0.561,-0.291,-7.091,-9.673,-0.722
H15,-2.169,1.427,0.934,-0.940,-1.085,-2.948
H16,0.637,-0.244,-1.534,1.295,-0.179,-1.190
H17,-0.943,-1.001,-0.968,1.316,1.401,-0.889
H18,1.099,-0.451,2.018,-0.077,1.152,0.269
H19,1.184,-2.284,-0.433,0.472,0.862,1.540
H20,3.099,-3.009,0.769,-2.121,-0.343,1.722
H21,2.594,-2.391,2.178,2.355,2.562,5.554

NC[C@@H](O)/C=C\C(=O)c1ccc([N+](=O)[O-])cc1

Energy above the relaxed shape: 0.558 eV

atom,x (Å),y (Å),z (Å),Fx (eV/Å),Fy (eV/Å),Fz (eV/Å)
N1,1.630,-1.720,4.522,0.084,-0.330,-0.361
C2,1.808,-0.396,3.908,0.666,-0.040,2.304
C3,1.660,-0.476,2.454,-0.684,-0.723,-1.916
O4,2.658,-1.343,1.915,0.180,-0.316,2.457
C5,0.277,-0.964,2.064,-1.059,-0.455,-0.261
C6,-0.327,-0.866,0.841,1.928,0.006,1.361
C7,0.404,-0.338,-0.344,-5.588,-0.163,0.890
O8,1.562,-0.307,-0.434,5.007,0.103,-0.452
C9,-0.480,0.181,-1.430,1.104,0.742,-1.347
C10,-1.776,0.608,-1.261,-0.001,-0.894,1.665
C11,-2.490,1.131,-2.301,-2.291,0.980,-0.646
C12,-1.906,1.310,-3.543,0.838,-0.662,0.646
N13,-2.674,1.843,-4.655,-1.476,0.417,0.551
O14,-3.857,2.160,-4.472,0.761,-0.344,0.288
O15,-2.108,1.960,-5.711,0.734,0.038,-1.064
C16,-0.560,0.938,-3.741,-1.881,0.529,0.398
C17,0.116,0.416,-2.682,2.042,-0.891,0.255
H18,2.325,-2.360,4.139,-0.220,0.232,0.017
H19,1.784,-1.706,5.519,-0.032,0.227,0.010
H20,1.079,0.295,4.374,0.156,-0.306,-0.508
H21,2.802,0.014,4.147,-0.138,0.053,-0.230
H22,1.792,0.487,2.017,0.154,0.976,-0.235
H23,2.627,-1.266,0.989,-0.216,0.296,-1.817
H24,-0.276,-1.462,2.881,0.247,0.363,-0.523
H25,-1.309,-1.248,0.707,-0.650,-0.208,-0.079
H26,-2.211,0.471,-0.265,-0.160,0.238,-0.553
H27,-3.561,1.414,-2.160,1.141,-0.198,-0.208
H28,-0.127,1.074,-4.685,0.594,0.169,-1.047
H29,1.198,0.159,-2.843,-1.244,0.161,0.405

C=CC(=O)C(=O)c1ccncc1

Energy above the relaxed shape: 1.240 eV

atom,x (Å),y (Å),z (Å),Fx (eV/Å),Fy (eV/Å),Fz (eV/Å)
C1,1.694,3.427,1.309,-5.956,3.271,0.070
C2,0.624,2.877,0.690,3.610,-3.013,-0.153
C3,0.867,1.450,0.173,0.338,-0.332,-0.142
O4,1.938,0.850,0.165,-0.771,1.021,0.223
C5,-0.341,0.745,-0.489,0.114,1.434,0.121
O6,-1.124,1.490,-1.054,-0.042,-0.463,0.014
C7,-0.472,-0.713,-0.476,-0.581,-0.973,0.205
C8,-1.477,-1.349,-1.203,0.478,7.667,-1.688
C9,-1.627,-2.612,-1.255,-2.687,-5.579,-0.658
N10,-0.996,-3.435,-0.451,2.856,-1.699,1.817
C11,0.049,-2.959,0.321,-3.776,2.115,-2.798
C12,0.268,-1.554,0.301,2.386,-1.338,1.837
H13,1.467,4.393,1.815,0.743,-0.670,-0.489
H14,2.560,2.975,1.449,3.678,-2.027,0.328
H15,-0.342,3.204,0.538,-1.631,1.211,-0.006
H16,-2.026,-0.679,-1.862,-0.245,-0.254,0.130
H17,-2.445,-3.060,-1.887,1.042,0.392,0.665
H18,0.520,-3.653,0.938,0.848,-0.780,0.846
H19,1.091,-1.189,0.924,-0.403,0.017,-0.321